# Interaction energies of CN(C)CCN and CC(N)=O, N···H (computed, isolated molecules, molecules kept rigid in the shapes that they have in contact, zero with the same shapes far apart, from a machine-learned potential, ±0.1 kcal/mol)

distance (Å)	energy (kcal/mol)
1.55	-4.4
1.75	-9.6
1.95	-10.8
2.15	-10.2
2.35	-8.9
2.65	-6.7
2.95	-4.9
3.45	-2.9
3.95	-1.7
4.95	-0.7
5.95	-0.3
7.95	-0.1